Reaction enthalpies from bond strengths, calculated (gas phase, 298.15 K, bond dissociation enthalpies in kJ/mol, from a machine-learned potential, ±2 kJ/mol):

CSC1CC(OC(C)=O)CO1 + N → CN + CSC1CC(OC=O)CO1
Broken: C-C in CSC1CC(OC(C)=O)CO1 395.4, N-H in N 448.6
Formed: C-N in CN 352.4, C-H in CSC1CC(OC=O)CO1 414.4
ΔH = 844.0 - 766.8 = 77.2 kJ/mol